# Calculated enthalpies of isomers of C4H4BrNO3 (isolated molecules, 298.15 K, from a machine-learned potential, ±0.19 kcal/mol)

isomer	ΔH relative to the lowest isomer listed (kcal/mol)
O=C(/C=C/Br)C[N+](=O)[O-]	0.0
O=C(/C=C\Br)C[N+](=O)[O-]	2.1